Conformers, calculated (isolated molecules, atoms numbered as in the SMILES, hydrogens last, from a machine-learned potential, ±0.1 kcal/mol)

**c1nnc(N[C@@]23CCCC[C@@H]2N[C@@H]2NCS[C@@H]23)o1**

conformer: shape | relative energy (kcal/mol)
- 1: N3-C4-N5-C6 17°; C4-N5-C6-C7 176°; N5 on C6 axial; C17 on C6 equatorial; N12 on C11 axial | 0.00
- 2: N3-C4-N5-C6 -18°; C4-N5-C6-C7 69°; N5 on C6 axial; C17 on C6 equatorial; N12 on C11 axial | 2.23
- 3: N3-C4-N5-C6 139°; C4-N5-C6-C7 83°; N5 on C6 axial; C17 on C6 equatorial; N12 on C11 axial | 2.33
- 4: N3-C4-N5-C6 21°; C4-N5-C6-C7 63°; N5 on C6 axial; C17 on C6 equatorial; N12 on C11 axial | 3.14
- 5: N3-C4-N5-C6 22°; C4-N5-C6-C7 55° | 3.59

**c1nnc(N[C@@H]2CC[C@@H](CN[C@H]3C[C@H]4CC[C@H]4N3)NC2)[nH]1**

- 1: N3-C4-N5-C6 -129°; C4-N5-C6-C7 -179°; C8-C9-C10-N11 58°; C9-C10-N11-C12 174°; C10-N11-C12-C13 177°; N5 on C6 equatorial; C10 on C9 equatorial | 0.00
- 2: N3-C4-N5-C6 107°; C4-N5-C6-C7 67°; C8-C9-C10-N11 -169°; C9-C10-N11-C12 -85°; C10-N11-C12-C13 -31°; N5 on C6 equatorial; C10 on C9 equatorial; hydrogen bond N19-H···N18 2.01 Å | 0.17
- 3: N3-C4-N5-C6 108°; C4-N5-C6-C7 68°; C8-C9-C10-N11 -58°; C9-C10-N11-C12 -176°; C10-N11-C12-C13 81°; N5 on C6 equatorial; C10 on C9 equatorial | 0.78
- 4: N3-C4-N5-C6 101°; C4-N5-C6-C7 60°; C8-C9-C10-N11 63°; C9-C10-N11-C12 164°; C10-N11-C12-C13 61°; N5 on C6 equatorial; C10 on C9 equatorial | 0.98
- 5: N3-C4-N5-C6 -8°; C4-N5-C6-C7 -163°; C8-C9-C10-N11 174°; C9-C10-N11-C12 55°; C10-N11-C12-C13 63°; N5 on C6 equatorial; C10 on C9 equatorial | 1.04

**c1nnc(O[C@@H]2C[C@@H]3OCCCC[C@H]3CN2)s1**

- 1: N3-C4-O5-C6 -4°; C4-O5-C6-C7 -170°; O5 on C6 equatorial; O9 on C8 equatorial; C13 on C14 equatorial; hydrogen bond N16-H···N3 2.29 Å | 0.00
- 2: N3-C4-O5-C6 -1°; C4-O5-C6-C7 -173° | 0.58
- 3: N3-C4-O5-C6 0°; C4-O5-C6-C7 -81°; O5 on C6 equatorial; O9 on C8 equatorial; C13 on C14 equatorial | 1.94
- 4: N3-C4-O5-C6 5°; C4-O5-C6-C7 68°; O5 on C6 equatorial; O9 on C8 equatorial; C13 on C14 equatorial; hydrogen bond N16-H···N3 2.20 Å | 3.44
- 5: N3-C4-O5-C6 0°; C4-O5-C6-C7 -81°; O5 on C6 equatorial; O9 on C8 equatorial; C13 on C14 equatorial | 3.81

**c1nnc(O[C@@H]2C[C@H]3OCCCC[C@@H]3CN2)s1**

- 1: N3-C4-O5-C6 16°; C4-O5-C6-C7 -160°; O5 on C6 axial; O9 on C8 equatorial; C13 on C14 equatorial | 0.00
- 2: N3-C4-O5-C6 154°; C4-O5-C6-C7 -171°; O5 on C6 axial; O9 on C8 equatorial; C13 on C14 equatorial | 0.73
- 3: N3-C4-O5-C6 -1°; C4-O5-C6-C7 -81°; O5 on C6 axial; O9 on C8 equatorial; C13 on C14 equatorial | 0.89
- 4: N3-C4-O5-C6 -2°; C4-O5-C6-C7 -80°; O5 on C6 axial; O9 on C8 equatorial; C13 on C14 equatorial | 0.89
- 5: N3-C4-O5-C6 1°; C4-O5-C6-C7 -173° | 1.99

**c1nnc(O[C@@H]2C[C@H]3OCCCC[C@H]3CN2)s1**

- 1: N3-C4-O5-C6 -6°; C4-O5-C6-C7 -169°; O5 on C6 equatorial; O9 on C8 axial; C13 on C14 equatorial; hydrogen bond N16-H···N3 2.29 Å | 0.00
- 2: N3-C4-O5-C6 -1°; C4-O5-C6-C7 -174°; O5 on C6 axial; O9 on C8 equatorial; C13 on C14 axial | 0.08
- 3: N3-C4-O5-C6 0°; C4-O5-C6-C7 -80°; O5 on C6 axial; O9 on C8 equatorial; C13 on C14 axial | 2.70
- 4: N3-C4-O5-C6 1°; C4-O5-C6-C7 69°; O5 on C6 equatorial; O9 on C8 axial; C13 on C14 equatorial; hydrogen bond N16-H···N3 2.22 Å | 2.82
- 5: N3-C4-O5-C6 2°; C4-O5-C6-C7 -82°; O5 on C6 equatorial; O9 on C8 axial; C13 on C14 equatorial | 3.69

**c1nnc(O[C@@H]2CC[C@@]34NCN[C@@H]3NCC[C@H]24)o1**

- 1: N3-C4-O5-C6 0°; C4-O5-C6-C7 -156°; C8 on C9 equatorial; N10 on C9 axial; N12 on C13 equatorial; C6 on C17 equatorial | 0.00
- 2: N3-C4-O5-C6 3°; C4-O5-C6-C7 -153° | 3.34
- 3: N3-C4-O5-C6 0°; C4-O5-C6-C7 -76° | 3.68
- 4: N3-C4-O5-C6 0°; C4-O5-C6-C7 -77° | 3.75
- 5: N3-C4-O5-C6 4°; C4-O5-C6-C7 -155° | 3.91